Tautomers (computed, gas phase, 298.15 K, ±0.5 kcal/mol)

{"tautomer_a": "CS(=O)(=O)c1ncc(N)[nH]1", "tautomer_b": "CS(=O)(=O)c1nc(N)c[nH]1", "delta_h_a_to_b_kcal_per_mol": -2.5, "delta_g_a_to_b_kcal_per_mol": -2.3, "b_at_equilibrium": 98}
{"tautomer_a": "C#CCC(N)C=C(N)O", "tautomer_b": "C#CCC(N)CC(N)=O", "delta_h_a_to_b_kcal_per_mol": -20.9, "delta_g_a_to_b_kcal_per_mol": -21.2, "b_at_equilibrium": ">99"}
{"tautomer_a": "C#CCC(N)CC(=N)O", "tautomer_b": "C#CCC(N)CC(N)=O", "delta_h_a_to_b_kcal_per_mol": -12.6, "delta_g_a_to_b_kcal_per_mol": -13.1, "b_at_equilibrium": ">99"}
{"tautomer_a": "O=C1NC(O)=C(CF)C1[SiH3]", "tautomer_b": "O=C1NC(=O)C(CF)C1[SiH3]", "delta_h_a_to_b_kcal_per_mol": -21.5, "delta_g_a_to_b_kcal_per_mol": -20.9, "b_at_equilibrium": ">99"}
{"tautomer_a": "OC1=NC(O)=C(CF)C1[SiH3]", "tautomer_b": "O=C1NC(=O)C(CF)C1[SiH3]", "delta_h_a_to_b_kcal_per_mol": -28.9, "delta_g_a_to_b_kcal_per_mol": -28.7, "b_at_equilibrium": ">99"}
{"tautomer_a": "Oc1[nH]c(O)c(CF)c1[SiH3]", "tautomer_b": "O=C1NC(=O)C(CF)C1[SiH3]", "delta_h_a_to_b_kcal_per_mol": -31.0, "delta_g_a_to_b_kcal_per_mol": -30.2, "b_at_equilibrium": ">99"}
{"tautomer_a": "O=C1NC(O)=C([SiH3])C1CF", "tautomer_b": "O=C1NC(=O)C(CF)C1[SiH3]", "delta_h_a_to_b_kcal_per_mol": -18.2, "delta_g_a_to_b_kcal_per_mol": -18.1, "b_at_equilibrium": ">99"}
{"tautomer_a": "NCC1CCCC(=CO)O1", "tautomer_b": "NCC1CCCC(C=O)O1", "delta_h_a_to_b_kcal_per_mol": -6.9, "delta_g_a_to_b_kcal_per_mol": -7.5, "b_at_equilibrium": ">99"}
{"tautomer_a": "OC1=CC(O)CCN1c1ccccc1", "tautomer_b": "O=C1CC(O)CCN1c1ccccc1", "delta_h_a_to_b_kcal_per_mol": -19.1, "delta_g_a_to_b_kcal_per_mol": -18.9, "b_at_equilibrium": ">99"}
{"tautomer_a": "CC#CC1CCC(C=C(C)O)CC1", "tautomer_b": "CC#CC1CCC(CC(C)=O)CC1", "delta_h_a_to_b_kcal_per_mol": -11.7, "delta_g_a_to_b_kcal_per_mol": -11.9, "b_at_equilibrium": ">99"}
{"tautomer_a": "C=C(O)CC1CCC(C#CC)CC1", "tautomer_b": "CC#CC1CCC(CC(C)=O)CC1", "delta_h_a_to_b_kcal_per_mol": -11.5, "delta_g_a_to_b_kcal_per_mol": -12.1, "b_at_equilibrium": ">99"}